Computed effects of one substituent (isolated molecules, 298.15 K, machine-learned potential, ±0.02 eV)

Bond dissociation enthalpy

substituent: molecule | product | bond dissociation enthalpy (eV)
isopropyl: isopropylcyclohexane, CC(C)C1CCCCC1 | CC(C)C1C[CH]CCC1 + [H] | 4.281
formyl: formylcyclohexane, O=CC1CCCCC1 | O=CC1C[CH]CCC1 + [H] | 4.295
carboxy: carboxycyclohexane, O=C(O)C1CCCCC1 | O=C(O)C1C[CH]CCC1 + [H] | 4.297
bromo: bromocyclohexane, BrC1CCCCC1 | BrC1C[CH]CCC1 + [H] | 4.297
trifluoromethyl: trifluoromethylcyclohexane, FC(F)(F)C1CCCCC1 | FC(F)(F)C1C[CH]CCC1 + [H] | 4.304

substituent: molecule, product, bond dissociation enthalpy (eV)
dihydroxyboryl: OB(O)C=C=CC1CC1, OB(O)[C]=C=CC1CC1 + [H], 3.636
carboxymethyl: O=C(O)CC=C=CC1CC1, O=C(O)C[C]=C=CC1CC1 + [H], 3.778
H: C=C=CC1CC1, [CH]=C=CC1CC1 + [H], 3.811
amino: NC=C=CC1CC1, N[C]=C=CC1CC1 + [H], 3.869
carboxy: O=C(O)C=C=CC1CC1, O=C(O)[C]=C=CC1CC1 + [H], 3.917

Proton affinity

substituent: molecule, product, proton affinity (eV)
fluoro: Fc1nc(Cl)cs1, Fc1[nH+]c(Cl)cs1, 8.676
carboxy: O=C(O)c1nc(Cl)cs1, O=C(O)c1[nH+]c(Cl)cs1, 8.970
H: Clc1cscn1, Clc1csc[nH+]1, 9.085
methoxy: COc1nc(Cl)cs1, COc1[nH+]c(Cl)cs1, 9.259
aminomethyl: NCc1nc(Cl)cs1, NCc1[nH+]c(Cl)cs1, 9.567